Isomers, calculated (isolated molecules, 298.15 K, machine-learned potential, ±4 kJ/mol):

C12H14N6O2

| isomer | relative enthalpy (kJ/mol) |
| --- | --- |
| O=C(Nc1cnc2ncoc2n1)N[C@H]1CNC[C@H]2C[C@H]21 | 0 |
| O=C(Nc1ccc2c(c1)CCC[C@H]2NO)c1nnn[nH]1 | 136 |
| CC(C)(C)O[C@H](c1ncno1)n1nnc2ccncc21 | 187 |
| CC(C)(CC(=O)Oc1cnn[nH]1)[C@H]1Cc2nncnc21 | 255 |

C11H15N7O4S2

| isomer | relative enthalpy (kJ/mol) |
| --- | --- |
| C=C(N)c1c(N)c(OCS(N)(=O)=O)nc(O)c1NCc1nncs1 | 0 |
| C[C@H](CNc1nnsn1)Oc1cc(S(C)(=O)=O)cc(/C(N)=N/O)n1 | 88 |
| O=S(=O)(Nc1nnsn1)c1ncnnc1[C@H](O)[C@@H]1CCCOCC1 | 191 |